Calculated positions (Å), a relaxed molecule. Atoms in the order of the SMILES, hydrogens last

CC[C@H](C=O)/C=C\Oc1ccccc1

Angles: C1–C2–C3 112°, C2–C3–C4 112°, C2–C3–C6 113°, C4–C3–C6 108°, C3–C4–O5 125°, C3–C6–C7 125°, C6–C7–O8 121°, C7–O8–C9 117°, O8–C9–C10 123°, O8–C9–C14 116°, C10–C9–C14 121°, C9–C10–C11 119°, C10–C11–C12 121°, C11–C12–C13 120°, C12–C13–C14 120°, C9–C14–C13 119°

C3 [C@H]: H20, C4, C6 anticlockwise seen from C2
C6=C7 Z: C3 and O8 on the same side

atom	x (Å)	y (Å)	z (Å)
C1	-3.190	-1.368	0.233
C2	-2.491	-1.832	1.502
C3	-1.036	-1.389	1.554
C4	-0.297	-1.980	2.740
O5	-0.798	-2.694	3.572
C6	-0.883	0.104	1.619
C7	0.067	0.795	0.993
O8	1.035	0.162	0.260
C9	1.553	0.845	-0.815
C10	0.815	1.778	-1.534
C11	1.404	2.407	-2.628
C12	2.703	2.100	-3.006
C13	3.423	1.152	-2.283
C14	2.854	0.523	-1.185
H15	-2.695	-1.767	-0.652
H16	-4.227	-1.700	0.214
H17	-3.184	-0.281	0.153
H18	-2.528	-2.918	1.581
H19	-3.007	-1.448	2.384
H20	-0.496	-1.739	0.667
H21	0.768	-1.691	2.805
H22	-1.565	0.658	2.252
H23	0.163	1.872	1.060
H24	-0.207	1.996	-1.259
H25	0.832	3.132	-3.190
H26	3.152	2.589	-3.857
H27	4.435	0.905	-2.570
H28	3.397	-0.209	-0.607